Reaction thermochemistry (computed, gas phase, 298.15 K, from a machine-learned potential, ±0.6 kcal/mol)

{"reaction": "CC1CC(Cl)CC(C)O1 + Cl -> CC1CCCC(C)O1 + ClCl", "type": "reverse of the chlorination of a saturated carbon", "heat_of_reaction_kcal_per_mol": 31.9}
{"reaction": "CC1CCCC(CCl)O1 + Cl -> CC1CCCC(C)O1 + ClCl", "type": "reverse of the chlorination of a saturated carbon", "heat_of_reaction_kcal_per_mol": 27.9}
{"reaction": "COP(=O)(O)OCc1ccc(Cl)c(Cl)c1 + Cl -> COP(=O)(O)OCc1ccc(Cl)cc1 + ClCl", "type": "reverse of the chlorination of the aromatic ring", "heat_of_reaction_kcal_per_mol": 26.7}
{"reaction": "CO + O=P(O)(O)OCc1ccc(Cl)cc1 -> COP(=O)(O)OCc1ccc(Cl)cc1 + O", "type": "reverse of the hydrolysis of the phosphate", "heat_of_reaction_kcal_per_mol": -3.6}
{"reaction": "COP(=O)(O)OCc1ccc(Cl)cc1Cl + Cl -> COP(=O)(O)OCc1ccc(Cl)cc1 + ClCl", "type": "reverse of the chlorination of the aromatic ring", "heat_of_reaction_kcal_per_mol": 28.0}
{"reaction": "COP(=O)(O)OC + Cc1ccc(Cl)cc1 -> COP(=O)(O)OCc1ccc(Cl)cc1 + C", "type": "reverse of the exchange of groups with methane", "heat_of_reaction_kcal_per_mol": -4.7}
{"reaction": "COP(=O)(O)O + OCc1ccc(Cl)cc1 -> COP(=O)(O)OCc1ccc(Cl)cc1 + O", "type": "reverse of the hydrolysis of the phosphate", "heat_of_reaction_kcal_per_mol": -4.0}
{"reaction": "COP(=O)(O)OC(Cl)c1ccc(Cl)cc1 + Cl -> COP(=O)(O)OCc1ccc(Cl)cc1 + ClCl", "type": "reverse of the chlorination of a saturated carbon", "heat_of_reaction_kcal_per_mol": 29.1}
{"reaction": "O=P(O)(OCCl)OCc1ccc(Cl)cc1 + Cl -> COP(=O)(O)OCc1ccc(Cl)cc1 + ClCl", "type": "reverse of the chlorination of a saturated carbon", "heat_of_reaction_kcal_per_mol": 27.9}
{"reaction": "COP(=O)(O)OCc1ccc(Cl)c([N+](=O)[O-])c1 + O -> COP(=O)(O)OCc1ccc(Cl)cc1 + O[N+](=O)[O-]", "type": "reverse of the nitration of the aromatic ring with nitric acid", "heat_of_reaction_kcal_per_mol": 23.3}
{"reaction": "CC(F)(CCl)CS(C)(=O)=O + Cl -> CC(C)(F)CS(C)(=O)=O + ClCl", "type": "reverse of the chlorination of a saturated carbon", "heat_of_reaction_kcal_per_mol": 26.6}
{"reaction": "CC(C)(F)C(Cl)S(C)(=O)=O + Cl -> CC(C)(F)CS(C)(=O)=O + ClCl", "type": "reverse of the chlorination of a saturated carbon", "heat_of_reaction_kcal_per_mol": 22.7}
{"reaction": "CC + CC(F)CS(C)(=O)=O -> CC(C)(F)CS(C)(=O)=O + C", "type": "reverse of the exchange of groups with methane", "heat_of_reaction_kcal_per_mol": -6.1}
{"reaction": "C#CC1=CC(Cl)CS1(=O)=O + Cl -> C#CC1=CCCS1(=O)=O + ClCl", "type": "reverse of the chlorination of a saturated carbon", "heat_of_reaction_kcal_per_mol": 26.7}
{"reaction": "C#CC1C(Br)CCS1(=O)=O -> C#CC1=CCCS1(=O)=O + Br", "type": "reverse of the addition of hydrogen bromide to the C=C bond", "heat_of_reaction_kcal_per_mol": 11.8}
{"reaction": "C#CC1(O)CCCS1(=O)=O -> C#CC1=CCCS1(=O)=O + O", "type": "reverse of the addition of water to the C=C bond", "heat_of_reaction_kcal_per_mol": 8.3}
{"reaction": "C#CC1C(Cl)CCS1(=O)=O -> C#CC1=CCCS1(=O)=O + Cl", "type": "reverse of the addition of hydrogen chloride to the C=C bond", "heat_of_reaction_kcal_per_mol": 9.8}
{"reaction": "C=CC1=CCCS1(=O)=O -> C#CC1=CCCS1(=O)=O + [H][H]", "type": "reverse of the hydrogenation of the C#C bond to C=C", "heat_of_reaction_kcal_per_mol": 44.2}
{"reaction": "C#CC1CCCS1(=O)=O -> C#CC1=CCCS1(=O)=O + [H][H]", "type": "reverse of the hydrogenation of the C=C bond", "heat_of_reaction_kcal_per_mol": 26.2}
{"reaction": "C#C + CC1=CCCS1(=O)=O -> C#CC1=CCCS1(=O)=O + C", "type": "reverse of the exchange of groups with methane", "heat_of_reaction_kcal_per_mol": -3.7}
{"reaction": "C#CC1(Br)C(Br)CCS1(=O)=O -> C#CC1=CCCS1(=O)=O + BrBr", "type": "reverse of the addition of bromine to the C=C bond", "heat_of_reaction_kcal_per_mol": 17.4}
{"reaction": "CC1(Cl)CN(CO)CCO1 + Cl -> CC1CN(CO)CCO1 + ClCl", "type": "reverse of the chlorination of a saturated carbon", "heat_of_reaction_kcal_per_mol": 33.9}
{"reaction": "CC1OCCN(CO)C1Cl + Cl -> CC1CN(CO)CCO1 + ClCl", "type": "reverse of the chlorination of a saturated carbon", "heat_of_reaction_kcal_per_mol": 35.1}
{"reaction": "CC1CN(C=O)CCO1 + [H][H] -> CC1CN(CO)CCO1", "type": "reverse of the loss of hydrogen from the alcohol", "heat_of_reaction_kcal_per_mol": -1.9}
{"reaction": "COC(O)c1ccc(C(C)(C)C)s1 -> CC(C)(C)c1ccc(C=O)s1 + CO", "type": "reverse of the addition of methanol to the carbonyl group", "heat_of_reaction_kcal_per_mol": 6.9}
{"reaction": "CC(C)(C)c1sc(C=O)cc1[N+](=O)[O-] + O -> CC(C)(C)c1ccc(C=O)s1 + O[N+](=O)[O-]", "type": "reverse of the nitration of the aromatic ring with nitric acid", "heat_of_reaction_kcal_per_mol": 24.0}
{"reaction": "CC + CC(C)c1ccc(C=O)s1 -> CC(C)(C)c1ccc(C=O)s1 + C", "type": "reverse of the exchange of groups with methane", "heat_of_reaction_kcal_per_mol": -4.8}
{"reaction": "CC(C)(C)c1ccc(C(=O)O)s1 + O -> CC(C)(C)c1ccc(C=O)s1 + OO", "type": "reverse of the oxidation of the C(=O)-H group with hydrogen peroxide", "heat_of_reaction_kcal_per_mol": 86.2}
{"reaction": "CC(C)(C)c1ccc(CO)s1 -> CC(C)(C)c1ccc(C=O)s1 + [H][H]", "type": "reverse of the hydrogenation of the C=O bond", "heat_of_reaction_kcal_per_mol": 12.9}
{"reaction": "CC(C)(C)c1ccc(C(O)C#N)s1 -> CC(C)(C)c1ccc(C=O)s1 + C#N", "type": "reverse of the addition of hydrogen cyanide to the carbonyl group", "heat_of_reaction_kcal_per_mol": 7.7}
{"reaction": "CC(C)(C)c1ccc(C(O)O)s1 -> CC(C)(C)c1ccc(C=O)s1 + O", "type": "reverse of the hydration of the carbonyl group", "heat_of_reaction_kcal_per_mol": 1.8}
{"reaction": "CC(C)(CCl)c1ccc(C=O)s1 + Cl -> CC(C)(C)c1ccc(C=O)s1 + ClCl", "type": "reverse of the chlorination of a saturated carbon", "heat_of_reaction_kcal_per_mol": 27.9}